Geometry, calculated (gas phase, Å, at the energy minimum)

43
C14H19FN6O2Si
N -2.205 1.852 -3.618
H -0.093 -3.815 0.172
H -0.761 1.179 3.118
N -0.298 1.341 0.908
H -1.616 -3.068 0.698
N -1.009 2.364 -3.303
H -2.034 0.400 4.020
O -0.108 -0.502 -2.056
C 3.323 -0.130 -2.341
H 0.273 3.002 -1.859
C -3.081 1.618 -2.646
H -1.002 -2.782 -0.936
H 3.149 -0.828 1.912
H 1.498 -2.629 2.536
H 3.456 -2.409 1.198
H -0.179 -0.136 -2.949
C 3.590 -1.336 1.057
O -2.722 -1.041 2.089
N 2.036 -0.109 -2.684
C -2.821 1.846 -1.294
H 0.560 1.302 0.373
N -1.604 0.630 3.143
Si 0.191 -1.426 0.728
C -1.107 2.481 0.463
C 2.959 -0.899 -0.230
C 1.198 -0.505 -1.738
C -1.865 -0.170 2.085
H 4.653 -1.125 1.014
F 1.283 -0.711 3.150
H 4.025 0.194 -3.098
C -1.580 2.341 -0.957
H -4.028 1.214 -2.975
H -0.502 3.382 0.572
H -3.566 1.619 -0.543
H -1.661 -0.046 0.001
H -0.120 -2.160 3.053
C -0.713 -2.920 0.104
N 3.831 -0.506 -1.177
C 1.571 -0.913 -0.445
C 0.756 -1.832 2.487
C -0.995 0.060 0.866
C -0.719 2.599 -2.029
H -1.963 2.570 1.133
SMILES: Cc1ncnc(O)c1[Si@@](C)(CF)[C@H](NCc1ccnnc1)C(N)=O